Calculated conformers of Oc1c(S)cc2c(c1F)SC[C@H](O)[C@H]2O (gas phase, atoms numbered as in the SMILES, hydrogens last, ±0.004 eV)

conformer,shape,energy above the lowest (eV)
1,H16-O1-C2-C3 180°; C2-C3-S4-H17 0°; C11-C12-O13-H22 -163°; C12-C14-O15-H24 77°; hydrogen bond O13-H···O15 2.26 Å,0.000
2,H16-O1-C2-C3 -179°; C2-C3-S4-H17 1°; C11-C12-O13-H22 -41°; C12-C14-O15-H24 162°,0.005
3,H16-O1-C2-C3 179°; C2-C3-S4-H17 -2°; C11-C12-O13-H22 78°; C12-C14-O15-H24 -52°,0.039
4,H16-O1-C2-C3 -180°; C2-C3-S4-H17 -1°; C11-C12-O13-H22 -39°; C12-C14-O15-H24 -71°,0.055
5,H16-O1-C2-C3 179°; C2-C3-S4-H17 -1°; C11-C12-O13-H22 -167°; C12-C14-O15-H24 -146°; hydrogen bond O13-H···O15 2.21 Å,0.073